Reaction thermochemistry (computed, isolated molecules, 298.15 K, ±3 kJ/mol):

| reaction | type | ΔH (kJ/mol) | Gibbs energy of reaction (kJ/mol) |
| --- | --- | --- | --- |
| COCOC(=N)CCCO + C (methane) = CCCO (1-propanol) + COCOC(C)=N | exchange of groups with methane | 17 | 1 |
| COCOC(=N)CCCO + C (methane) = CCCCO (1-butanol) + COCOC=N | exchange of groups with methane | 48 | 34 |
| COCOC(=N)CCCO = C=CCC(=N)OCOC + O (water) | loss of water | 41 | -11 |
| COCOC(=N)CCCO = COCOC(=N)CCC=O + [H][H] (hydrogen) | loss of hydrogen from the alcohol | 75 | 34 |
| CCC(C)(CF)c1ccccc1 + O[N+](=O)[O-] (nitric acid) = CCC(C)(CF)c1ccc([N+](=O)[O-])cc1 + O (water) | nitration of the aromatic ring with nitric acid | -128 | -122 |
| CCC(C)(CF)c1ccccc1 + ClCl (chlorine) = CCC(C)(CF)c1ccc(Cl)cc1 + Cl (hydrogen chloride) | chlorination of the aromatic ring | -123 | -121 |
| CCC(C)(CF)c1ccccc1 + ClCl (chlorine) = CCC(C)(CF)c1cccc(Cl)c1 + Cl (hydrogen chloride) | chlorination of the aromatic ring | -124 | -121 |
| CCC(C)(CF)c1ccccc1 + O[N+](=O)[O-] (nitric acid) = CCC(C)(CF)c1ccccc1[N+](=O)[O-] + O (water) | nitration of the aromatic ring with nitric acid | -100 | -92 |
| O=CC(CO)CCO + CO (methanol) = COC(O)C(CO)CCO | addition of methanol to the carbonyl group | -44 | 8 |
| O=CC(CO)CCO + ClCl (chlorine) = O=CC(CCO)C(O)Cl + Cl (hydrogen chloride) | chlorination of a saturated carbon | -135 | -133 |
| O=CC(CO)CCO + O (water) = OCCC(CO)C(O)O | hydration of the carbonyl group | -28 | 21 |
| O=CC(CO)CCO = C=C(C=O)CCO + O (water) | loss of water | 26 | -24 |
| CN(C)C(N)C(=O)NCCl + ClCl (chlorine) = CN(CCl)C(N)C(=O)NCCl + Cl (hydrogen chloride) | chlorination of a saturated carbon | -129 | -127 |
| CN(C)C(N)C(=O)NCCl + O (water) = CN(C)C(N)C(=O)NCO + Cl (hydrogen chloride) | exchange of chlorine for hydroxyl | 6 | 10 |
| CN(C)C(N)C(=O)NCCl + C (methane) = CC(=O)NCCl + CN(C)CN | exchange of groups with methane | 39 | 27 |
| CN(C)C(N)C(=O)NCCl + C (methane) = CC(N)N(C)C + O=CNCCl | exchange of groups with methane | 56 | 45 |